Reaction thermochemistry, calculated (isolated molecules, 298.15 K, ±3 kJ/mol)

reaction: type; reaction enthalpy (kJ/mol); ΔG (kJ/mol); log10 K
CNCS(C)=O + CSCC(=O)O = CSCC(=O)N(C)CS(C)=O + water, O: reverse of the hydrolysis of the C(=O)-N bond; -30.9; -19.3; 3.4
CC(=O)N(C)CS(C)=O + dimethyl sulfide, CSC = CSCC(=O)N(C)CS(C)=O + methane, C: reverse of the exchange of groups with methane; -13.9; -3.1; 0.5
CCSC + CN(C=O)CS(C)=O = CSCC(=O)N(C)CS(C)=O + methane, C: reverse of the exchange of groups with methane; -30.9; -19.1; 3.3
CN(CS(C)=O)C(=O)CSCCl + hydrogen chloride, Cl = CSCC(=O)N(C)CS(C)=O + chlorine, ClCl: reverse of the chlorination of a saturated carbon; 108.9; 103.2; -18.1
CN(CS(C)=O)C(=O)CS(C)=O + water, O = CSCC(=O)N(C)CS(C)=O + hydrogen peroxide, OO: reverse of the oxidation of the sulfur atom with hydrogen peroxide; 220.5; 211.5; -37.1
CSC(Cl)C(=O)N(C)CS(C)=O + hydrogen chloride, Cl = CSCC(=O)N(C)CS(C)=O + chlorine, ClCl: reverse of the chlorination of a saturated carbon; 99.6; 97.0; -17.0
N#Cc1cccc(-c2ccc(Cl)cc2)n1 + hydrogen chloride, Cl = N#Cc1cccc(-c2ccccc2)n1 + chlorine, ClCl: reverse of the chlorination of the aromatic ring; 122.3; 120.3; -21.1
N#Cc1cccc(-c2ccccc2[N+](=O)[O-])n1 + water, O = N#Cc1cccc(-c2ccccc2)n1 + nitric acid, O[N+](=O)[O-]: reverse of the nitration of the aromatic ring with nitric acid; 103.7; 97.0; -17.0
N#Cc1ccc(Cl)c(-c2ccccc2)n1 + hydrogen chloride, Cl = N#Cc1cccc(-c2ccccc2)n1 + chlorine, ClCl: reverse of the chlorination of the aromatic ring; 105.2; 103.1; -18.1
N#Cc1cccc(-c2cccc([N+](=O)[O-])c2)n1 + water, O = N#Cc1cccc(-c2ccccc2)n1 + nitric acid, O[N+](=O)[O-]: reverse of the nitration of the aromatic ring with nitric acid; 125.3; 118.5; -20.8
NC(=O)c1cccc(-c2ccccc2)n1 = N#Cc1cccc(-c2ccccc2)n1 + water, O: reverse of the addition of water to the C≡N bond; 101.6; 54.0; -9.5
NC(=O)C(C=O)CC(Br)CBr = C=CCC(C=O)C(N)=O + bromine, BrBr: reverse of the addition of bromine to the C=C bond; 122.9; 74.1; -13.0
C=CCC(C=NO)C(N)=O + water, O = C=CCC(C=O)C(N)=O + hydroxylamine, NO: reverse of the oxime formation; 56.3; 48.3; -8.5
C=CCC(C(N)=O)C(O)OC = C=CCC(C=O)C(N)=O + methanol, CO: reverse of the addition of methanol to the carbonyl group; 58.0; 2.8; -0.5
C=CCC(C)C=O + formamide, NC=O = C=CCC(C=O)C(N)=O + methane, C: reverse of the exchange of groups with methane; -36.0; -22.9; 4.0
NC(=O)C(C=O)CC1CC=CCC1 = C=CCC(C=O)C(N)=O + 1,3-butadiene, C=CC=C: reverse of the Diels-Alder reaction with 1,3-butadiene; 163.0; 101.5; -17.8
NC(=O)C(C=O)CCCBr = C=CCC(C=O)C(N)=O + hydrogen bromide, Br: reverse of the addition of hydrogen bromide to the C=C bond; 69.7; 23.6; -4.1
C=CCC(CO)C(N)=O = C=CCC(C=O)C(N)=O + hydrogen, [H][H]: reverse of the hydrogenation of the C=O bond; 79.6; 41.3; -7.2
NC(=O)C(C=O)CCCO = C=CCC(C=O)C(N)=O + water, O: reverse of the addition of water to the C=C bond; 39.7; -11.1; 1.9
NC(=O)N1CC2C=CC1CC2 = NC(=O)N1C=CC=CC1 + ethylene, C=C: reverse of the Diels-Alder reaction with ethylene; 123.1; 64.9; -11.4
ammonia, N + O=C(O)N1C=CC=CC1 = NC(=O)N1C=CC=CC1 + water, O: reverse of the hydrolysis of the C(=O)-N bond; -0.4; 0.4; -0.1
NC(=O)N1CC=CC(Cl)C1 = NC(=O)N1C=CC=CC1 + hydrogen chloride, Cl: reverse of the addition of hydrogen chloride to the C=C bond; 30.0; -15.3; 2.7
NC(=O)N1C=CCC(Cl)C1 = NC(=O)N1C=CC=CC1 + hydrogen chloride, Cl: reverse of the addition of hydrogen chloride to the C=C bond; 54.3; 7.7; -1.3
NC(=O)N1C=CC=CC1Cl + hydrogen chloride, Cl = NC(=O)N1C=CC=CC1 + chlorine, ClCl: reverse of the chlorination of a saturated carbon; 153.7; 149.8; -26.2
NC(=O)N1C=CC(Br)C(Br)C1 = NC(=O)N1C=CC=CC1 + bromine, BrBr: reverse of the addition of bromine to the C=C bond; 118.0; 68.7; -12.0
NC(=O)N1CC=CCC1Br = NC(=O)N1C=CC=CC1 + hydrogen bromide, Br: reverse of the addition of hydrogen bromide to the C=C bond; 54.6; 9.0; -1.6
NC(=O)N1C=CCC(O)C1 = NC(=O)N1C=CC=CC1 + water, O: reverse of the addition of water to the C=C bond; 35.6; -12.1; 2.1
NC(=O)C(Cl)NC(=O)C(N)c1ccc(F)cc1 + hydrogen chloride, Cl = NC(=O)CNC(=O)C(N)c1ccc(F)cc1 + chlorine, ClCl: reverse of the chlorination of a saturated carbon; 119.9; 117.9; -20.6
NC(=O)CNC(=O)C(N)c1ccc(F)cc1Cl + hydrogen chloride, Cl = NC(=O)CNC(=O)C(N)c1ccc(F)cc1 + chlorine, ClCl: reverse of the chlorination of the aromatic ring; 116.7; 114.8; -20.1
CC(N)c1ccc(F)cc1 + NC(=O)CNC=O = NC(=O)CNC(=O)C(N)c1ccc(F)cc1 + methane, C: reverse of the exchange of groups with methane; -37.5; -24.9; 4.4
CCNC(=O)C(N)c1ccc(F)cc1 + formamide, NC=O = NC(=O)CNC(=O)C(N)c1ccc(F)cc1 + methane, C: reverse of the exchange of groups with methane; -36.9; -23.8; 4.2
NC(=O)CNC(=O)C(N)c1ccc(F)c([N+](=O)[O-])c1 + water, O = NC(=O)CNC(=O)C(N)c1ccc(F)cc1 + nitric acid, O[N+](=O)[O-]: reverse of the nitration of the aromatic ring with nitric acid; 92.7; 86.3; -15.1
ammonia, N + NC(C(=O)NCC(=O)O)c1ccc(F)cc1 = NC(=O)CNC(=O)C(N)c1ccc(F)cc1 + water, O: reverse of the hydrolysis of the C(=O)-N bond; -9.3; -7.2; 1.3
NC(=O)CNC(=O)C(N)c1ccc(F)cc1[N+](=O)[O-] + water, O = NC(=O)CNC(=O)C(N)c1ccc(F)cc1 + nitric acid, O[N+](=O)[O-]: reverse of the nitration of the aromatic ring with nitric acid; 114.4; 105.4; -18.5
NC(=O)CNC(=O)C(N)c1ccc(F)c(Cl)c1 + hydrogen chloride, Cl = NC(=O)CNC(=O)C(N)c1ccc(F)cc1 + chlorine, ClCl: reverse of the chlorination of the aromatic ring; 113.8; 110.0; -19.3
OB(O)OC(Cl)C1CCC1 + hydrogen chloride, Cl = OB(O)OCC1CCC1 + chlorine, ClCl: reverse of the chlorination of a saturated carbon; 134.0; 130.7; -22.9
methylcyclobutane, CC1CCC1 + COB(O)O = OB(O)OCC1CCC1 + methane, C: reverse of the exchange of groups with methane; -23.6; -13.1; 2.3
CCCCCOB(O)O = OB(O)OCC1CCC1 + hydrogen, [H][H]: reverse of the opening of the four-membered ring with hydrogen; 141.7; 112.0; -19.6
CCC(C)COB(O)O = OB(O)OCC1CCC1 + hydrogen, [H][H]: reverse of the opening of the four-membered ring with hydrogen; 147.1; 117.0; -20.5
OB(O)OCC1(Cl)CCC1 + hydrogen chloride, Cl = OB(O)OCC1CCC1 + chlorine, ClCl: reverse of the chlorination of a saturated carbon; 139.6; 135.0; -23.7